Computed isomers (isolated molecules, 298.15 K)

C7H2BrN3OS (±0.2 kcal/mol)

isomer	enthalpy above the lowest of these (kcal/mol)
C#CO/N=C(/C#N)c1nscc1Br	1.6
C#CO/N=C(\C#N)c1nscc1Br	0.0

C7H13ClO3 (±0.5 kcal/mol)

isomer	enthalpy above the lowest of these (kcal/mol)
COC[C@H](O)CC(=O)CCCl	19.1
C[C@H](CCCO)OC(=O)CCl	2.1
COC(Cl)(CCC(C)=O)OC	16.6
CC(=O)CCOCOCCCl	23.3
COC(=O)CC[C@H](Cl)CCO	0.0
COCC(=O)O[C@H](C)CCCl	10.5

C12H20O4 (±0.3 kcal/mol)

isomer	enthalpy above the lowest of these (kcal/mol)
CC[C@]12CCCO[C@@H]1C[C@H](CO)[C@@H]2C(=O)O	1.4
CC[C@]12CCCO[C@H]1C[C@H](CO)[C@@H]2C(=O)O	1.3
CC[C@]12CCCO[C@@H]1C[C@H](CO)[C@H]2C(=O)O	0.3
CC[C@]12CCCO[C@H]1C[C@@H](CO)[C@H]2C(=O)O	0.0

C11H12N2O2S (±0.3 kcal/mol)

isomer	enthalpy above the lowest of these (kcal/mol)
C/N=C(/CS(C)(=O)=O)c1ccc(C#N)cc1	0.0
C/N=C(\CS(C)(=O)=O)c1ccc(C#N)cc1	1.2